# Computed tautomeric equilibria (isolated molecules, 298.15 K, ±0.4 kcal/mol)

| tautomer A | tautomer B | ΔH (A to B) (kcal/mol) | ΔG (A to B) (kcal/mol) | B at equilibrium (%) |
| --- | --- | --- | --- | --- |
| NC(=O)C(N)C(=O)O | N=C(O)C(N)=C(O)O | 22.0 | 22.5 | <1 |
| NC(=O)C(N)C(=O)O | NC(=O)C(N)=C(O)O | 10.7 | 10.4 | <1 |
| NC(=O)C(N)C(=O)O | N=C(C(N)=O)C(O)O | 23.4 | 22.9 | <1 |
| NC(=O)C(N)C(=O)O | N=C(C(=O)O)C(N)O | 23.5 | 23.6 | <1 |
| NC(Br)C(=O)O | N=C(Br)C(O)O | 21.2 | 21.0 | <1 |
| NC(Br)C(=O)O | NC(Br)=C(O)O | 24.1 | 24.0 | <1 |
| NC(C(=O)O)C(F)F | N=C(C(O)O)C(F)F | 23.7 | 23.1 | <1 |
| NC(C(=O)O)C(F)F | NC(=C(O)O)C(F)F | 18.3 | 17.8 | <1 |
| NC(C(=O)O)C(F)F | NC(=C(F)F)C(O)O | 31.0 | 30.5 | <1 |